## Computed bonds broken and formed (gas phase, 298.15 K, bond dissociation enthalpies in kJ/mol, machine-learned potential, ±2 kJ/mol)

CC(C)(C)CC(=O)O + hydrogen chloride (Cl) -> O=C(O)Cl + neopentane (CC(C)(C)C): ΔH 38.9 kJ/mol
  broken: C-C in CC(C)(C)CC(=O)O 388.7, Cl-H in hydrogen chloride (Cl) 431.1
  formed: C-Cl in O=C(O)Cl 352.0, C-H in neopentane (CC(C)(C)C) 428.9

CC(C)CC(=O)CC(=O)O + water (O) -> malonic acid (O=C(O)CC(=O)O) + isobutane (CC(C)C): ΔH -27.9 kJ/mol
  broken: C-C in CC(C)CC(=O)CC(=O)O 360.0, O-H in water (O) 496.4
  formed: C-O in malonic acid (O=C(O)CC(=O)O) 458.5, C-H in isobutane (CC(C)C) 425.8